Geometry and vibrations (calculated, isolated molecules, Å, at the energy minimum)

**FC(F)(F)C[C@@H](Br)c1ccco1, C7H6BrF3O**

18
C7H6BrF3O
H -3.0264 -0.9616 -1.3618
C 0.8894 0.8773 -0.2912
F 2.1448 -0.6095 1.8122
C -1.4858 1.0730 0.7152
C 1.7605 -1.2708 0.7105
O -1.1172 -0.2293 -1.0602
H 2.7704 -0.0798 -0.6955
H -3.6808 0.5689 0.8040
C -0.5539 0.6220 -0.1622
H 1.3716 -0.9434 -1.3440
H -1.3114 1.7538 1.5296
C -2.7193 0.4555 0.3368
C 1.7406 -0.3674 -0.4982
F 0.5707 -1.8154 0.9735
C -2.4351 -0.3170 -0.7392
F 2.6252 -2.2740 0.5281
H 1.2283 1.4461 0.5683
Br 1.2285 2.0715 -1.8259

Vibrational wavenumbers, cm⁻¹: 32, 62, 66, 98, 134, 184, 197, 295, 306, 372, 488, 543, 573, 605, 611, 668, 690, 750, 757, 830, 858, 885, 900, 934, 956, 1032, 1074, 1101, 1139, 1172, 1190, 1208, 1245, 1286, 1291, 1311, 1372, 1406, 1429, 1479, 1543, 1640, 3094, 3140, 3157, 3260, 3271, 3295
Zero-point energy: 3.343 eV
Entropy at 298.15 K (vibrations below 60 cm^-1 counted as 60): 449.9 J/(mol K)
Rotational constants (GHz): 0.743, 0.557, 0.367

**FC(F)(F)O[C@@H](Br)Cc1ccncc1, C8H7BrF3NO**

21
C8H7BrF3NO
H 1.2624 -0.7589 -1.6796
F -0.4057 2.8325 -2.1544
C 0.3047 -0.9808 0.2370
H 3.5088 -0.4281 -0.6899
C 1.8433 -0.7819 2.0660
C 1.3912 -0.7765 -0.6064
H -1.6787 -1.7868 0.3577
H -1.8028 0.7203 0.5610
H 2.0507 -0.7807 3.1282
C 0.5472 -0.9820 1.6072
N 2.8912 -0.5854 1.2632
C -1.0241 2.2853 -1.1291
C -1.0914 -1.1464 -0.2979
Br -3.6613 -0.0649 -0.8741
C -1.7893 0.1954 -0.3900
C 2.6506 -0.5875 -0.0501
H -0.2575 -1.1425 2.3129
O -1.1368 0.9613 -1.3779
F -2.2041 2.8772 -0.9678
F -0.3143 2.5229 -0.0243
H -1.0839 -1.5926 -1.2917

Vibrational wavenumbers, cm⁻¹: 25, 29, 42, 63, 91, 151, 194, 225, 251, 337, 383, 402, 440, 472, 525, 560, 605, 630, 678, 689, 725, 767, 817, 847, 870, 886, 957, 982, 1005, 1009, 1043, 1092, 1108, 1127, 1184, 1215, 1234, 1241, 1249, 1262, 1286, 1317, 1352, 1371, 1418, 1447, 1481, 1532, 1613, 1648, 3073, 3122, 3136, 3171, 3176, 3188, 3199
Zero-point energy: 3.964 eV
Entropy at 298.15 K (vibrations below 60 cm^-1 counted as 60): 481.4 J/(mol K)
Rotational constants (GHz): 0.751, 0.336, 0.261

**FC(F)(F)OC[C@@H](Br)[C@@H]1CO1, C5H6BrF3O2**

17
C5H6BrF3O2
H 1.2017 -0.6972 -0.7400
H 1.0361 1.6797 -0.2688
C 0.7315 1.4972 2.3452
F 0.1485 -2.8882 -1.4092
H 0.3673 1.4866 3.3629
C 0.0660 0.6811 1.3393
F -0.9844 -1.7795 -2.8533
O 1.3110 0.2619 1.9017
C -0.9133 -2.0872 -1.5539
O -0.8443 -1.0008 -0.7744
C 0.1674 1.0451 -0.1111
Br -1.3777 2.1217 -0.6009
H -0.7900 0.0800 1.6188
F -1.9956 -2.7648 -1.2250
C 0.2903 -0.1604 -1.0088
H 1.2619 2.3881 2.0328
H 0.3237 0.1368 -2.0553

Vibrational wavenumbers, cm⁻¹: 17, 42, 74, 105, 130, 162, 217, 276, 319, 367, 440, 444, 563, 613, 626, 683, 731, 826, 864, 906, 951, 1009, 1018, 1101, 1128, 1157, 1171, 1191, 1196, 1208, 1263, 1285, 1299, 1318, 1324, 1437, 1464, 1514, 1537, 3058, 3117, 3118, 3125, 3171, 3218
Zero-point energy: 3.148 eV
Entropy at 298.15 K (vibrations below 60 cm^-1 counted as 60): 446.7 J/(mol K)
Rotational constants (GHz): 1.045, 0.479, 0.364

**FC(F)(F)OC[C@@H](Br)c1ccco1, C7H6BrF3O2**

19
C7H6BrF3O2
F 1.2828 -2.9905 -1.6488
C 1.1459 1.4389 1.3650
H 1.9940 1.9958 1.0077
C 0.0934 1.0187 0.6183
H -0.8859 -0.1746 3.3897
C -0.2919 0.3312 2.6518
C 0.1615 -2.2985 -1.7117
O 0.4303 -1.0297 -1.3790
F -0.3341 -2.4066 -2.9503
O -0.7957 0.3373 1.3895
C -0.2283 1.1553 -0.8102
H -0.9546 0.0331 -2.4984
C -0.6898 -0.1336 -1.4573
F -0.7305 -2.8650 -0.8933
Br -1.6844 2.4475 -1.0889
C 0.8927 0.9869 2.6986
H 1.5082 1.1285 3.5683
H -1.5386 -0.5446 -0.9142
H 0.6250 1.5698 -1.3369

Vibrational wavenumbers, cm⁻¹: 14, 38, 52, 82, 95, 136, 208, 222, 244, 294, 440, 449, 493, 602, 607, 624, 646, 685, 691, 752, 758, 831, 885, 899, 901, 943, 1008, 1037, 1078, 1100, 1126, 1180, 1189, 1195, 1237, 1270, 1273, 1297, 1313, 1370, 1423, 1437, 1520, 1543, 1641, 3084, 3138, 3154, 3260, 3271, 3294
Zero-point energy: 3.473 eV
Entropy at 298.15 K (vibrations below 60 cm^-1 counted as 60): 471.5 J/(mol K)
Rotational constants (GHz): 0.718, 0.381, 0.278

**FC(F)(F)c1ccc([C@@H](Br)CCCl)cc1, C10H9BrClF3**

24
C10H9BrClF3
C -1.0887 3.3286 -1.2824
F -1.8209 3.3107 -2.4006
F -1.6831 4.1658 -0.4266
C -0.4895 0.5394 1.1902
H -0.7480 -1.2850 -1.6509
C -0.7028 1.8084 0.6630
H 0.9741 -2.7154 -0.6834
C -0.9271 0.8442 -1.5378
H 3.1946 -2.1289 0.1895
C -0.9184 1.9567 -0.7003
H -0.3122 0.4199 2.2505
H 1.2506 -3.5203 0.8586
C -0.1855 -1.9285 0.9445
C -0.7168 -0.4178 -1.0048
H -1.1068 0.9667 -2.5956
H -0.7048 2.6739 1.3093
F 0.0947 3.8752 -1.6015
Cl 2.6233 -1.3861 2.3360
C 1.0891 -2.5504 0.3902
C 2.3024 -1.6646 0.5973
Br -1.6703 -3.1663 0.6170
H 2.1667 -0.6845 0.1482
H -0.1289 -1.8611 2.0265
C -0.4916 -0.5805 0.3632

Vibrational wavenumbers, cm⁻¹: 12, 29, 38, 59, 92, 124, 132, 154, 216, 248, 276, 307, 387, 403, 411, 422, 471, 526, 584, 605, 615, 643, 694, 702, 757, 771, 817, 855, 858, 876, 969, 979, 993, 1033, 1038, 1090, 1099, 1130, 1174, 1178, 1195, 1206, 1209, 1225, 1259, 1317, 1338, 1343, 1358, 1372, 1386, 1452, 1479, 1492, 1558, 1630, 1668, 3049, 3093, 3110, 3133, 3158, 3185, 3188, 3212, 3213
Zero-point energy: 4.686 eV
Entropy at 298.15 K (vibrations below 60 cm^-1 counted as 60): 517.0 J/(mol K)
Rotational constants (GHz): 0.561, 0.200, 0.162

**FC(F)(F)c1ccc(C[C@@H](Br)c2cccs2)cc1, C13H10BrF3S**

28
C13H10BrF3S
S 1.1514 -1.7642 2.6892
H 1.3252 0.2808 -2.5847
C 0.2954 1.1854 0.5088
H 3.0522 -0.1602 -0.8575
C -1.1623 2.0839 -1.1776
H 1.4769 -2.0735 -0.9928
H -0.8065 -2.7088 -0.1755
C -0.8191 1.9348 0.1629
C -1.1736 -2.5842 2.0086
H -0.7538 -2.2204 4.1366
H 2.6799 0.0394 0.8521
F -2.0886 4.2366 -1.3563
C 1.8651 -1.7417 -0.0327
F -3.4068 2.6464 -0.7635
C 0.8585 -2.0450 1.0157
H -0.6624 1.6098 -3.2080
H 0.5574 1.0614 1.5511
F -2.7228 2.7745 -2.8032
C 0.7219 0.7407 -1.8124
C -0.4207 -2.4813 0.8072
C -0.4457 -2.2236 3.1050
C -2.3468 2.9318 -1.5309
H -2.1999 -2.9122 2.0553
C -0.3936 1.4892 -2.1693
C 2.2675 -0.2672 -0.1093
H -1.4237 2.3990 0.9293
C 1.0805 0.5830 -0.4751
Br 3.4943 -2.8146 0.2270

Vibrational wavenumbers, cm⁻¹: 8, 19, 25, 42, 51, 82, 124, 133, 156, 192, 238, 269, 332, 346, 372, 408, 420, 444, 516, 528, 579, 584, 586, 604, 617, 646, 660, 714, 722, 752, 761, 784, 835, 846, 856, 867, 870, 918, 943, 977, 992, 1038, 1041, 1063, 1091, 1100, 1126, 1166, 1177, 1183, 1206, 1207, 1224, 1235, 1270, 1329, 1337, 1343, 1357, 1360, 1404, 1449, 1479, 1491, 1559, 1577, 1630, 1669, 3060, 3103, 3119, 3175, 3184, 3204, 3210, 3216, 3228, 3255
Zero-point energy: 5.435 eV
Entropy at 298.15 K (vibrations below 60 cm^-1 counted as 60): 553.6 J/(mol K)
Rotational constants (GHz): 0.571, 0.139, 0.121